# Proton affinities, computed (gas phase, 298.15 K, ±2 kJ/mol)

## C#Cc1ccncc1C1CC1

ion formed: atom, proton affinity (kJ/mol)
- C#Cc1cc[nH+]cc1C1CC1: N, 948.5

## C#Cc1ccncc1C=C

- C#Cc1cc[nH+]cc1C=C: N, 938.9

## C#Cc1ccncc1CO

- C#Cc1cc[nH+]cc1CO: N, 948.9
- C#Cc1ccncc1C[OH2+]: O, 800.1

## C#Cc1ccncc1Cc1ccccc1

- C#Cc1cc[nH+]cc1Cc1ccccc1: N, 955.5

## C#Cc1ccncc1Cl

- C#Cc1cc[nH+]cc1Cl: N, 910.8

## C#Cc1ccncc1NC(C)=O

- C#Cc1cc[nH+]cc1NC(C)=O: N, 953.9
- C#Cc1ccncc1NC(C)=[OH+]: O, 873.2